Calculated conformers (gas phase, atoms numbered as in the SMILES, hydrogens last, ±0.004 eV):

NCc1ncc(C(N)=O)cn1:

conformer: shape, ΔE (eV)
1: H12-N1-C2-C3 -50°; N1-C2-C3-N4 33°; C5-C6-C7-N8 165°; C6-C7-N8-H17 -20°, 0.000
2: H12-N1-C2-C3 -49°; N1-C2-C3-N4 -150°; C5-C6-C7-N8 21°; C6-C7-N8-H17 173°, 0.024
3: H12-N1-C2-C3 -167°; N1-C2-C3-N4 29°; C5-C6-C7-N8 -19°; C6-C7-N8-H17 -21°, 0.025

NCc1ncc(CO)cn1:

1: H11-N1-C2-C3 -50°; N1-C2-C3-N4 32°; C5-C6-C7-O8 51°; C6-C7-O8-H18 61°, 0.000
2: H11-N1-C2-C3 -167°; N1-C2-C3-N4 35°; C5-C6-C7-O8 -52°; C6-C7-O8-H18 -58°, 0.026
3: H11-N1-C2-C3 -49°; N1-C2-C3-N4 31°; C5-C6-C7-O8 -22°; C6-C7-O8-H18 175°, 0.027
4: H11-N1-C2-C3 49°; N1-C2-C3-N4 148°; C5-C6-C7-O8 19°; C6-C7-O8-H18 -175°, 0.029
5: H11-N1-C2-C3 -166°; N1-C2-C3-N4 33°; C5-C6-C7-O8 159°; C6-C7-O8-H18 174°, 0.055

NCc1ncc(Cl)cn1:

1: H10-N1-C2-C3 50°; N1-C2-C3-N4 -32°, 0.000
2: H10-N1-C2-C3 -50°; N1-C2-C3-N4 32°, 0.026